# Bond lengths and angles of CC(=O)[C@H]1C(=O)N[C@@H]1[C@H]1CO1 (computed, isolated molecules, atoms numbered as in the SMILES, hydrogens last)

bond: length (Å)
C1-C2: 1.501
C2=O3: 1.210
C2-C4: 1.511
C4-C5: 1.554
C5=O6: 1.201
C5-N7: 1.362
N7-C8: 1.464
C8-C9: 1.499
C9-C10: 1.460
C10-O11: 1.435
C8-C4: 1.544
O11-C9: 1.426
C1-H12: 1.091
C1-H13: 1.085
C1-H14: 1.091
C4-H15: 1.090
N7-H16: 1.006
C8-H17: 1.089
C9-H18: 1.085
C10-H19: 1.082
C10-H20: 1.082

angle: value (degrees)
C1-C2-O3: 123.5
C1-C2-C4: 115.0
O3-C2-C4: 121.5
C2-C4-C5: 113.5
C2-C4-C8: 117.9
C5-C4-C8: 85.4
C4-C5-O6: 135.0
C4-C5-N7: 90.9
O6-C5-N7: 134.1
C5-N7-C8: 96.0
N7-C8-C9: 114.5
N7-C8-C4: 87.6
C9-C8-C4: 116.3
C8-C9-C10: 122.0